# Calculated reaction enthalpies from bond strengths (isolated molecules, 298.15 K, bond dissociation enthalpies in kcal/mol, ±0.5 kcal/mol)

COC(=O)c1cc(N)[nH]n1 + Cl -> COC(=O)Cl + Nc1ccn[nH]1: ΔH 10.8 kcal/mol
  broken: C-C in COC(=O)c1cc(N)[nH]n1 110.3, Cl-H in Cl 103.0
  formed: C-Cl in COC(=O)Cl 86.0, C-H in Nc1ccn[nH]1 116.5

O=C(S)CCc1ccccc1 + OO -> O=C(S)CO + OCc1ccccc1: ΔH -47.3 kcal/mol
  broken: C-C in O=C(S)CCc1ccccc1 73.3, O-O in OO 50.1
  formed: C-O in O=C(S)CO 89.4, C-O in OCc1ccccc1 81.3